**Calculated reaction enthalpies from bond strengths (gas phase, 298.15 K, bond dissociation enthalpies in kJ/mol, machine-learned potential, ±2 kJ/mol)**

NC(=O)c1cccc(C=CCF)c1 + [H][H] -> NC=O + FCC=Cc1ccccc1: ΔH -7.5 kJ/mol
  broken: C-C in NC(=O)c1cccc(C=CCF)c1 421.2, H-H in [H][H] 435.4
  formed: C-H in NC=O 392.6, C-H in FCC=Cc1ccccc1 471.5